Computed enthalpies of isomers (isolated molecules, 298.15 K):

C13H18ClNO3S2 (±4 kJ/mol)

isomer: relative enthalpy (kJ/mol)
CC(=O)[C@@H]1CCO[C@@H]2[C@@H]3S[C@H](Cl)S[C@@H]3C[C@@H](C(N)=O)[C@H]21: 0.0
O=S(=O)(c1cc2c([nH]1)CCC2)[C@@H]1SC[C@H](Cl)[C@H]1CCO: 122.4

C19H19N3O (±4 kJ/mol)

O=C(N[C@@H]1CCCCc2ccccc21)c1cc2[nH]ccc2cn1: 0.0
O=C(Nc1cccc2c1ccc1ccccc12)N1CCCNC1: 1.3
Cc1ccc2[nH]ccc2c1C(=O)Nc1cccc2c1CCCN2: 8.5
CC(=O)N[C@@H](CCc1cccnc1)c1cc2ccccc2cn1: 15.4
CC(C)N(C(=O)Nc1ccccc1)c1ccc2ccncc2c1: 19.6
CC(C)(CC(=O)[C@@H]1CCc2cnncc21)c1ccccc1C#N: 202.6
O=C(Nc1ccccc1C#CC1CCNCC1)c1cccnc1: 204.5
C#C[C@@H]1c2ccccc2OC[C@@]1(C#Cc1c[nH]cn1)NC(C)C: 450.7

C5H9ClO3 (±0.8 kJ/mol)

CO[C@@](O)(Cl)C[C@H]1CO1: 0.0
CO[C@@](O)(Cl)C[C@@H]1CO1: 5.2

C10H8F3NO3 (±1.1 kJ/mol)

O=C(CO)O/N=C/c1ccc(C(F)(F)F)cc1: 0.0
O=C(CO)O/N=C\c1ccc(C(F)(F)F)cc1: 9.6

C6H10ClNO2S4 (±1 kJ/mol)

CS[C@@]12S[C@@H](CS(N)(=O)=O)[C@@H](Cl)[C@@H]1S2: 0.0
CS[C@@]12S[C@@H](CS(N)(=O)=O)[C@H](Cl)[C@@H]1S2: 3.6

C12H15NO4S (±1.2 kJ/mol)

CS(=O)(=O)[C@@H]1CC[C@H](c2ccc([N+](=O)[O-])cc2)C1: 0.0
CS(=O)(=O)[C@@H]1CC[C@@H](c2ccc([N+](=O)[O-])cc2)C1: 2.9